Computed tautomeric equilibria (gas phase, 298.15 K, ±0.4 kcal/mol):

| tautomer A | tautomer B | ΔH (A to B) (kcal/mol) | ΔG (A to B) (kcal/mol) | B at equilibrium (%) |
| --- | --- | --- | --- | --- |
| C#CC1CCCC1=O | C#CC1CCC=C1O | 10.0 | 10.2 | <1 |
| C#CC1CCCC1=O | C#CC1=C(O)CCC1 | 3.0 | 3.1 | <1 |
| COC(=O)COCO | COC(O)=COCO | 26.2 | 26.0 | <1 |
| C=CCOC(C)=O | C=CCOC(=C)O | 25.8 | 26.3 | <1 |
| CC=CC(=O)CC(=O)O | C=CCC(=O)C=C(O)O | 8.9 | 9.7 | <1 |
| CC=CC(=O)CC(=O)O | C=CC=C(O)C=C(O)O | 26.0 | 26.2 | <1 |
| CC=CC(=O)CC(=O)O | C=CC=C(O)CC(=O)O | 8.0 | 8.4 | <1 |
| CC=CC(=O)CC(=O)O | CC=CC(O)=CC(=O)O | -3.7 | -2.8 | >99 |
| CSC1CC=CC(=O)C1 | CSC1C=CCC(=O)C1 | 2.5 | 2.6 | 1 |
| CSC1CC=CC(=O)C1 | CSC1C=CCC(O)=C1 | 8.7 | 8.7 | <1 |
| CSC1CC=CC(=O)C1 | CSC1C=CC=C(O)C1 | 9.2 | 9.9 | <1 |
| CSC1CC=CC(=O)C1 | CSC1C=C(O)C=CC1 | 10.7 | 11.3 | <1 |
| CS(=O)CC(=O)C(=O)O | CS(=O)C=C(O)C(=O)O | 0.0 | 0.1 | 44 |
| CC(C(=O)O)P(C)C | CC(=C(O)O)P(C)C | 19.8 | 19.1 | <1 |
| CCOC(=O)CCl | CCOC(O)=CCl | 23.7 | 24.4 | <1 |
| O=CCC(=O)CC(=O)O | O=CC=C(O)C=C(O)O | 7.1 | 9.4 | <1 |
| O=CCC(=O)CC(=O)O | O=C(O)C=C(O)C=CO | -3.0 | -0.8 | 80 |
| O=CCC(=O)CC(=O)O | O=C(C=CO)C=C(O)O | 3.3 | 5.6 | <1 |
| O=CCC(=O)CC(=O)O | O=C(O)CC(=O)C=CO | -3.4 | -1.8 | 95 |
| O=Cn1nnnc1NO | O=Cn1[nH]nnc1=NO | 18.2 | 17.7 | <1 |
| O=Cn1nnnc1NO | O=CN1NNN=C1N=O | 51.8 | 51.1 | <1 |
| O=Cn1nnnc1NO | O=Cn1nn[nH]c1=NO | 4.5 | 3.5 | <1 |
| CC(=O)CCC#N | CC(O)=CCC#N | 11.3 | 12.4 | <1 |
| CC(=O)CCC#N | C=C(O)CCC#N | 11.9 | 12.8 | <1 |
| O=C(CO)CO[N+](=O)[O-] | O=CC(O)CO[N+](=O)[O-] | 2.3 | 2.1 | 3 |
| O=C(CO)CO[N+](=O)[O-] | O=[N+]([O-])OCC(O)=CO | 6.2 | 6.0 | <1 |
| O=C(CO)CO[N+](=O)[O-] | O=[N+]([O-])OC=C(O)CO | 9.7 | 9.2 | <1 |